Conformers, computed (isolated molecules, atoms numbered as in the SMILES, hydrogens last, from a machine-learned potential, ±0.4 kJ/mol):

CCCCS(=O)(=O)[C@@]1(N)[C@@H](CCCOCN)CC[C@H]1N:

conformer: shape | relative energy (kJ/mol)
- 1: C1-C2-C3-C4 -64°; C2-C3-C4-S5 -177°; C3-C4-S5-O6 55°; C4-S5-C8-N9 39°; S5-C8-N9-H30 52° | 0.00
- 2: C1-C2-C3-C4 -179°; C2-C3-C4-S5 171°; C3-C4-S5-O6 -167°; C4-S5-C8-N9 16°; S5-C8-N9-H30 58°; hydrogen bond N9-H···O14 2.01 Å; hydrogen bond N16-H···O6 2.19 Å; hydrogen bond N20-H···O7 2.20 Å | 7.03
- 3: C1-C2-C3-C4 59°; C2-C3-C4-S5 172°; C3-C4-S5-O6 -57°; C4-S5-C8-N9 -39°; S5-C8-N9-H30 -68°; hydrogen bond N9-H···O14 2.00 Å; hydrogen bond N20-H···O7 2.12 Å | 16.52
- 4: C1-C2-C3-C4 176°; C2-C3-C4-S5 68°; C3-C4-S5-O6 45°; C4-S5-C8-N9 38°; S5-C8-N9-H30 -98° | 16.68
- 5: C1-C2-C3-C4 -65°; C2-C3-C4-S5 -167°; C3-C4-S5-O6 172°; C4-S5-C8-N9 -25°; S5-C8-N9-H30 63°; hydrogen bond N20-H···O6 2.04 Å | 16.75

CCCCS(=O)(=O)[C@@]1(N)[C@H](CCCOCN)CC[C@H]1N:

- 1: C1-C2-C3-C4 -175°; C2-C3-C4-S5 -67°; C3-C4-S5-O6 82°; C4-S5-C8-N9 49°; S5-C8-N9-H30 -74° | 0.00
- 2: C1-C2-C3-C4 -57°; C2-C3-C4-S5 -64°; C3-C4-S5-O6 80°; C4-S5-C8-N9 71°; S5-C8-N9-H30 -72°; hydrogen bond N20-H···O6 2.19 Å | 8.47
- 3: C1-C2-C3-C4 66°; C2-C3-C4-S5 179°; C3-C4-S5-O6 -74°; C4-S5-C8-N9 37°; S5-C8-N9-H30 52° | 11.48
- 4: C1-C2-C3-C4 -180°; C2-C3-C4-S5 176°; C3-C4-S5-O6 -35°; C4-S5-C8-N9 56°; S5-C8-N9-H30 125°; hydrogen bond N9-H···O14 1.96 Å; hydrogen bond N20-H···O6 2.11 Å | 21.30
- 5: C1-C2-C3-C4 178°; C2-C3-C4-S5 80°; C3-C4-S5-O6 63°; C4-S5-C8-N9 -157°; S5-C8-N9-H30 -66° | 26.59